Bonds broken and formed (computed, isolated molecules, 298.15 K, bond dissociation enthalpies in kJ/mol, machine-learned potential, ±2 kJ/mol):

CCCC(O)CC + F → CCCC(F)CC + O; broken C-O in CCCC(O)CC 399.8, F-H in F 570.3; formed C-F in CCCC(F)CC 483.2, O-H in O 496.4; ΔH 970.1 - 979.6 = -9.5 kJ/mol

C=CCC=CCC(C)=O + Br → CC(=O)CC=CBr + C=CC; broken C-C in C=CCC=CCC(C)=O 360.8, Br-H in Br 364.7; formed C-Br in CC(=O)CC=CBr 340.6, C-H in C=CC 365.6; ΔH 725.5 - 706.2 = 19.3 kJ/mol

C=Cc1ccc(C)cc1 + O → CO + C=Cc1ccccc1; broken C-C in C=Cc1ccc(C)cc1 433.1, O-H in O 496.4; formed C-O in CO 384.1, C-H in C=Cc1ccccc1 472.7; ΔH 929.5 - 856.8 = 72.7 kJ/mol

C=CC(C)(C)CO + O → CC(C)(C=CO)CO + [H][H]; broken C-H in C=CC(C)(C)CO 464.6, O-H in O 496.4; formed C-O in CC(C)(C=CO)CO 458.7, H-H in [H][H] 435.4; ΔH 961.0 - 894.1 = 66.9 kJ/mol

CCOC(=O)CC(C)C + BrBr → CBr + CCOC(=O)CC(C)Br; broken C-C in CCOC(=O)CC(C)C 371.4, Br-Br in BrBr 192.5; formed C-Br in CBr 293.5, C-Br in CCOC(=O)CC(C)Br 296.6; ΔH 563.9 - 590.1 = -26.2 kJ/mol

CCC(Br)C1CCC1 + C → CCCC(Br)C1CCC1 + [H][H]; broken C-H in CCC(Br)C1CCC1 425.8, C-H in C 438.0; formed C-C in CCCC(Br)C1CCC1 375.7, H-H in [H][H] 435.4; ΔH 863.8 - 811.1 = 52.7 kJ/mol